Computed conformers (gas phase, atoms numbered as in the SMILES, hydrogens last, ±0.004 eV)

C=CCNS(=O)(=O)[C@]1(Cl)SC[C@@H](P(C)C)[C@@H]1C(F)(F)F

conformer	shape	relative energy (eV)
1	C1-C2-C3-N4 119°; C2-C3-N4-S5 140°; C3-N4-S5-O6 -34°; N4-S5-C8-Cl9 -57°; C11-C12-P13-C14 -53°	0.000
2	C1-C2-C3-N4 120°; C2-C3-N4-S5 129°; C3-N4-S5-O6 -157°; N4-S5-C8-Cl9 61°; C11-C12-P13-C14 -151°	0.032
3	C1-C2-C3-N4 120°; C2-C3-N4-S5 142°; C3-N4-S5-O6 -35°; N4-S5-C8-Cl9 -60°; C11-C12-P13-C14 -51°	0.066
4	C1-C2-C3-N4 -121°; C2-C3-N4-S5 -143°; C3-N4-S5-O6 165°; N4-S5-C8-Cl9 64°; C11-C12-P13-C14 48°	0.066
5	C1-C2-C3-N4 -7°; C2-C3-N4-S5 171°; C3-N4-S5-O6 111°; N4-S5-C8-Cl9 -55°; C11-C12-P13-C14 -151°	0.111

C=CCNc1cccc(CNc2cccc(CCO)c2)c1N

conformer	shape	relative energy (eV)
1	C1-C2-C3-N4 137°; C2-C3-N4-C5 -83°; C3-N4-C5-C6 14°; C8-C9-C10-N11 -120°; C9-C10-N11-C12 172°	0.000
2	C1-C2-C3-N4 133°; C2-C3-N4-C5 -65°; C3-N4-C5-C6 -11°; C8-C9-C10-N11 -117°; C9-C10-N11-C12 175°	0.068
3	C1-C2-C3-N4 132°; C2-C3-N4-C5 82°; C3-N4-C5-C6 -7°; C8-C9-C10-N11 -117°; C9-C10-N11-C12 174°	0.085
4	C1-C2-C3-N4 -136°; C2-C3-N4-C5 82°; C3-N4-C5-C6 -13°; C8-C9-C10-N11 122°; C9-C10-N11-C12 -171°	0.115
5	C1-C2-C3-N4 136°; C2-C3-N4-C5 -65°; C3-N4-C5-C6 -11°; C8-C9-C10-N11 -117°; C9-C10-N11-C12 176°	0.138

C=CCNc1onc2c1[C@H](N(N)[C@H](C)N)[C@]2(Cl)S(C)(=O)=O

conformer	shape	relative energy (eV)
1	C1-C2-C3-N4 121°; C2-C3-N4-C5 172°; C3-N4-C5-O6 -16°; C9-C10-N11-N12 -179°; C10-N11-N12-H29 -34°; hydrogen bond N4-H···N15 2.22 Å; hydrogen bond N12-H···O21 2.16 Å	0.000
2	C1-C2-C3-N4 119°; C2-C3-N4-C5 74°; C3-N4-C5-O6 20°; C9-C10-N11-N12 162°; C10-N11-N12-H29 -32°	0.028
3	C1-C2-C3-N4 -118°; C2-C3-N4-C5 -73°; C3-N4-C5-O6 -28°; C9-C10-N11-N12 -31°; C10-N11-N12-H29 -83°; hydrogen bond N12-H···O20 2.05 Å	0.072
4	C1-C2-C3-N4 0°; C2-C3-N4-C5 -79°; C3-N4-C5-O6 -168°; C9-C10-N11-N12 46°; C10-N11-N12-H29 78°	0.087
5	C1-C2-C3-N4 120°; C2-C3-N4-C5 173°; C3-N4-C5-O6 -17°; C9-C10-N11-N12 178°; C10-N11-N12-H29 77°; hydrogen bond N4-H···N15 2.22 Å; hydrogen bond N12-H···O20 2.17 Å	0.139

C=CCO/C(=N\O)n1cnnn1

conformer	shape	relative energy (eV)
1	C1-C2-C3-O4 -120°; C2-C3-O4-C5 55°; C3-O4-C5-N6 -137°; C5-N6-O7-H18 -179°; O4-C5-N8-C9 -147°	0.000
2	C1-C2-C3-O4 -119°; C2-C3-O4-C5 55°; C3-O4-C5-N6 55°; C5-N6-O7-H18 179°; O4-C5-N8-C9 -147°	0.012
3	C1-C2-C3-O4 -11°; C2-C3-O4-C5 -66°; C3-O4-C5-N6 144°; C5-N6-O7-H18 178°; O4-C5-N8-C9 141°	0.017
4	C1-C2-C3-O4 -118°; C2-C3-O4-C5 -121°; C3-O4-C5-N6 51°; C5-N6-O7-H18 -180°; O4-C5-N8-C9 -146°	0.068

C=CCO[C@](C)(N)[C@]1(SC)N[C@@H](NN)O[C@]1(CO)NC(C)=O

conformer	shape	relative energy (eV)
1	C1-C2-C3-O4 -3°; C2-C3-O4-C5 -178°; C3-O4-C5-C6 71°; O4-C5-N7-H31 163°; O4-C5-C8-S9 -175°; hydrogen bond N7-H···N11 2.15 Å; hydrogen bond O18-H···O22 1.86 Å; hydrogen bond N19-H···O4 1.94 Å	0.000
2	C1-C2-C3-O4 122°; C2-C3-O4-C5 155°; C3-O4-C5-C6 61°; O4-C5-N7-H31 -79°; O4-C5-C8-S9 -64°; hydrogen bond N13-H···O18 2.10 Å; hydrogen bond N19-H···O4 1.84 Å	0.139
3	C1-C2-C3-O4 115°; C2-C3-O4-C5 104°; C3-O4-C5-C6 75°; O4-C5-N7-H31 -82°; O4-C5-C8-S9 -175°; hydrogen bond N7-H···N11 2.16 Å; hydrogen bond O18-H···O22 1.84 Å; hydrogen bond N19-H···O4 1.99 Å	0.246
4	C1-C2-C3-O4 118°; C2-C3-O4-C5 161°; C3-O4-C5-C6 55°; O4-C5-N7-H31 152°; O4-C5-C8-S9 -167°; hydrogen bond N7-H···N11 2.20 Å; hydrogen bond N19-H···O4 2.19 Å	0.322
5	C1-C2-C3-O4 -126°; C2-C3-O4-C5 171°; C3-O4-C5-C6 53°; O4-C5-N7-H31 -177°; O4-C5-C8-S9 -178°	0.354

C=CCO[C@](C)(N)[C@@]1(SC)N[C@H](NN)O[C@]1(CO)NC(C)=O

conformer	shape	relative energy (eV)
1	C1-C2-C3-O4 6°; C2-C3-O4-C5 -118°; C3-O4-C5-C6 70°; O4-C5-N7-H31 -61°; O4-C5-C8-S9 -161°; hydrogen bond N7-H···O18 1.98 Å; hydrogen bond N11-H···O4 2.02 Å; hydrogen bond O18-H···O22 1.83 Å	0.000
2	C1-C2-C3-O4 0°; C2-C3-O4-C5 166°; C3-O4-C5-C6 56°; O4-C5-N7-H31 73°; O4-C5-C8-S9 -164°; hydrogen bond N7-H···O22 2.02 Å; hydrogen bond N11-H···O4 2.09 Å	0.045
3	C1-C2-C3-O4 1°; C2-C3-O4-C5 -170°; C3-O4-C5-C6 177°; O4-C5-N7-H31 154°; O4-C5-C8-S9 -37°; hydrogen bond N7-H···O18 2.02 Å; hydrogen bond N11-H···N7 2.11 Å; hydrogen bond O18-H···O22 1.77 Å	0.144
4	C1-C2-C3-O4 -125°; C2-C3-O4-C5 170°; C3-O4-C5-C6 52°; O4-C5-N7-H31 83°; O4-C5-C8-S9 -64°	0.180
5	C1-C2-C3-O4 -139°; C2-C3-O4-C5 62°; C3-O4-C5-C6 -67°; O4-C5-N7-H31 57°; O4-C5-C8-S9 176°; hydrogen bond N7-H···O18 1.90 Å; hydrogen bond O18-H···O22 1.73 Å	0.242